## Conformers (computed, isolated molecules, atoms numbered as in the SMILES, hydrogens last, machine-learned potential, ±0.004 eV)

### COc1cccc(CCOC(=O)c2cccc(C(=O)OCN)c2)c1

conformer: shape, energy above the lowest (eV)
1: C1-O2-C3-C4 1°; C6-C7-C8-C9 96°; C7-C8-C9-O10 -51°; C8-C9-O10-C11 -77°; C9-O10-C11-O12 -9°, 0.000
2: C1-O2-C3-C4 -180°; C6-C7-C8-C9 100°; C7-C8-C9-O10 179°; C8-C9-O10-C11 -81°; C9-O10-C11-O12 -2°, 0.022
3: C1-O2-C3-C4 0°; C6-C7-C8-C9 -96°; C7-C8-C9-O10 61°; C8-C9-O10-C11 179°; C9-O10-C11-O12 -2°, 0.024
4: C1-O2-C3-C4 0°; C6-C7-C8-C9 -88°; C7-C8-C9-O10 61°; C8-C9-O10-C11 -104°; C9-O10-C11-O12 -8°, 0.026
5: C1-O2-C3-C4 -1°; C6-C7-C8-C9 86°; C7-C8-C9-O10 -178°; C8-C9-O10-C11 179°; C9-O10-C11-O12 1°, 0.036

### CC(=O)[C@H](C)CCS(C)(=O)=O

1: C1-C2-C4-C5 -85°; C2-C4-C6-C7 -53°; C4-C6-C7-S8 -57°; C6-C7-S8-C9 -170°, 0.000
2: C1-C2-C4-C5 -89°; C2-C4-C6-C7 -54°; C4-C6-C7-S8 -56°; C6-C7-S8-C9 -55°, 0.057
3: C1-C2-C4-C5 -23°; C2-C4-C6-C7 87°; C4-C6-C7-S8 -63°; C6-C7-S8-C9 -60°, 0.061
4: C1-C2-C4-C5 -82°; C2-C4-C6-C7 -65°; C4-C6-C7-S8 179°; C6-C7-S8-C9 -71°, 0.077
5: C1-C2-C4-C5 -50°; C2-C4-C6-C7 70°; C4-C6-C7-S8 -164°; C6-C7-S8-C9 74°, 0.107

### CC(=O)C/C=N\CS(C)(=O)=O

1: C1-C2-C4-C5 -149°; C2-C4-C5-N6 121°; C5-N6-C7-S8 -86°; N6-C7-S8-C9 -55°, 0.000
2: C1-C2-C4-C5 163°; C2-C4-C5-N6 -179°; C5-N6-C7-S8 94°; N6-C7-S8-C9 55°, 0.031
3: C1-C2-C4-C5 103°; C2-C4-C5-N6 -121°; C5-N6-C7-S8 -89°; N6-C7-S8-C9 -58°, 0.093

### O=C(Nc1cccc(/C=N/[C@]23CCS[C@H]2CNC3)c1)[C@H]1CCOS1

1: O1-C2-N3-C4 0°; C2-N3-C4-C5 -1°; C7-C8-C9-N10 1°; C9-N10-C11-C12 92°; O1-C2-C20-C21 68°, 0.000
2: O1-C2-N3-C4 -2°; C2-N3-C4-C5 -1°; C7-C8-C9-N10 -2°; C9-N10-C11-C12 -11°; O1-C2-C20-C21 76°, 0.009
3: O1-C2-N3-C4 0°; C2-N3-C4-C5 1°; C7-C8-C9-N10 1°; C9-N10-C11-C12 -71°; O1-C2-C20-C21 71°, 0.040
4: O1-C2-N3-C4 0°; C2-N3-C4-C5 -180°; C7-C8-C9-N10 178°; C9-N10-C11-C12 -55°; O1-C2-C20-C21 69°, 0.055
5: O1-C2-N3-C4 -2°; C2-N3-C4-C5 -4°; C7-C8-C9-N10 -1°; C9-N10-C11-C12 -77°; O1-C2-C20-C21 -15°, 0.107

### O=C(Nc1cccc(/C=N\[C@]23CCS[C@H]2CNC3)c1)[C@H]1CCOS1

1: O1-C2-N3-C4 2°; C2-N3-C4-C5 -173°; C7-C8-C9-N10 -123°; C9-N10-C11-C12 42°; O1-C2-C20-C21 63°, 0.000
2: O1-C2-N3-C4 -1°; C2-N3-C4-C5 0°; C7-C8-C9-N10 -160°; C9-N10-C11-C12 165°; O1-C2-C20-C21 71°, 0.012
3: O1-C2-N3-C4 0°; C2-N3-C4-C5 169°; C7-C8-C9-N10 -142°; C9-N10-C11-C12 -87°; O1-C2-C20-C21 81°, 0.026
4: O1-C2-N3-C4 0°; C2-N3-C4-C5 179°; C7-C8-C9-N10 -46°; C9-N10-C11-C12 -154°; O1-C2-C20-C21 76°, 0.136
5: O1-C2-N3-C4 1°; C2-N3-C4-C5 177°; C7-C8-C9-N10 25°; C9-N10-C11-C12 -86°; O1-C2-C20-C21 67°, 0.150

### CCOc1ncc(F)nc1SC(F)(F)F

1: C1-C2-O3-C4 -179°; C2-O3-C4-N5 -3°; N9-C10-S11-C12 95°; C10-S11-C12-F13 180°, 0.000
2: C1-C2-O3-C4 -78°; C2-O3-C4-N5 -7°; N9-C10-S11-C12 95°; C10-S11-C12-F13 -60°, 0.018
3: C1-C2-O3-C4 -82°; C2-O3-C4-N5 0°; N9-C10-S11-C12 -93°; C10-S11-C12-F13 180°, 0.027